## Computed effects of one substituent (isolated molecules, 298.15 K, ±2 kJ/mol)

### Bond dissociation enthalpy

substituent: molecule | product | bond dissociation enthalpy (kJ/mol)
hydroxy: CC(C)(C)C(N)C(=O)NCO | CC(C)(C)[C](N)C(=O)NCO + [H] | 354.2
acetamido: CC(=O)NCNC(=O)C(N)C(C)(C)C | CC(=O)NCNC(=O)[C](N)C(C)(C)C + [H] | 354.9
vinyl: C=CCNC(=O)C(N)C(C)(C)C | C=CCNC(=O)[C](N)C(C)(C)C + [H] | 359.9
carboxy: CC(C)(C)C(N)C(=O)NCC(=O)O | CC(C)(C)[C](N)C(=O)NCC(=O)O + [H] | 357.0
nitro: CC(C)(C)C(N)C(=O)NC[N+](=O)[O-] | CC(C)(C)[C](N)C(=O)NC[N+](=O)[O-] + [H] | 356.0
H: CNC(=O)C(N)C(C)(C)C | CNC(=O)[C](N)C(C)(C)C + [H] | 361.1
methoxycarbonyl: COC(=O)CNC(=O)C(N)C(C)(C)C | COC(=O)CNC(=O)[C](N)C(C)(C)C + [H] | 358.2
phenyl: CC(C)(C)C(N)C(=O)NCc1ccccc1 | CC(C)(C)[C](N)C(=O)NCc1ccccc1 + [H] | 362.8
4-fluorophenyl: CC(C)(C)C(N)C(=O)NCc1ccc(F)cc1 | CC(C)(C)[C](N)C(=O)NCc1ccc(F)cc1 + [H] | 362.3
benzyl: CC(C)(C)C(N)C(=O)NCCc1ccccc1 | CC(C)(C)[C](N)C(=O)NCCc1ccccc1 + [H] | 363.3
hydroxymethyl: CC(C)(C)C(N)C(=O)NCCO | CC(C)(C)[C](N)C(=O)NCCO + [H] | 360.4
acetoxy: CC(=O)OCNC(=O)C(N)C(C)(C)C | CC(=O)OCNC(=O)[C](N)C(C)(C)C + [H] | 358.3

### Deprotonation enthalpy

substituent: molecule | product | deprotonation enthalpy (kJ/mol)
acetamido: C#Cc1cccc(C(=O)CNC(C)=O)c1 | C#Cc1cccc(C(=O)[CH-]NC(C)=O)c1 | 1439.8
methoxy: C#Cc1cccc(C(=O)COC)c1 | C#Cc1cccc(C(=O)[CH-]OC)c1 | 1483.8
H: C#Cc1cccc(C(C)=O)c1 | C#Cc1cccc(C([CH2-])=O)c1 | 1503.3
ethynyl: C#CCC(=O)c1cccc(C#C)c1 | C#C[CH-]C(=O)c1cccc(C#C)c1 | 1434.5
methoxycarbonyl: C#Cc1cccc(C(=O)CC(=O)OC)c1 | C#Cc1cccc(C(=O)[CH-]C(=O)OC)c1 | 1419.2
cyano: C#Cc1cccc(C(=O)CC#N)c1 | C#Cc1cccc(C(=O)[CH-]C#N)c1 | 1387.4
hydroxymethyl: C#Cc1cccc(C(=O)CCO)c1 | C#Cc1cccc(C(=O)[CH-]CO)c1 | 1462.5
trifluoromethyl: C#Cc1cccc(C(=O)CC(F)(F)F)c1 | C#Cc1cccc(C(=O)[CH-]C(F)(F)F)c1 | 1428.9
aminomethyl: C#Cc1cccc(C(=O)CCN)c1 | C#Cc1cccc(C(=O)[CH-]CN)c1 | 1487.1
tert-butyl: C#Cc1cccc(C(=O)CC(C)(C)C)c1 | C#Cc1cccc(C(=O)[CH-]C(C)(C)C)c1 | 1482.1
benzyl: C#Cc1cccc(C(=O)CCc2ccccc2)c1 | C#Cc1cccc(C(=O)[CH-]Cc2ccccc2)c1 | 1473.0
hydroxy: C#Cc1cccc(C(=O)CO)c1 | C#Cc1cccc(C(=O)[CH-]O)c1 | 1466.0